Conformers (computed, gas phase, atoms numbered as in the SMILES, hydrogens last, machine-learned potential, ±0.1 kcal/mol)

CNc1cn(C(=O)c2ccccc2F)nn1:

conformer: shape | energy above the lowest (kcal/mol)
1: C1-N2-C3-C4 19°; C4-N5-C6-O7 9°; N5-C6-C8-C9 -131° | 0.00
2: C1-N2-C3-C4 -20°; C4-N5-C6-O7 7°; N5-C6-C8-C9 -131° | 0.04
3: C1-N2-C3-C4 -161°; C4-N5-C6-O7 -9°; N5-C6-C8-C9 131° | 1.42
4: C1-N2-C3-C4 -161°; C4-N5-C6-O7 -5°; N5-C6-C8-C9 -47° | 2.07
5: C1-N2-C3-C4 20°; C4-N5-C6-O7 164°; N5-C6-C8-C9 130° | 4.49

CC(=O)N1CC[C@](C(=O)Oc2cccnc2)(S(N)(=O)=O)C1:

1: C1-C2-N4-C5 -28°; C6-C7-C8-O9 -3°; C7-C8-O10-C11 170°; C8-O10-C11-C12 116°; C6-C7-S17-N18 -150°; hydrogen bond N18-H···O3 2.05 Å | 0.00
2: C1-C2-N4-C5 7°; C6-C7-C8-O9 -59°; C7-C8-O10-C11 177°; C8-O10-C11-C12 -67°; C6-C7-S17-N18 55°; hydrogen bond N18-H···O9 2.25 Å | 3.29
3: C1-C2-N4-C5 180°; C6-C7-C8-O9 168°; C7-C8-O10-C11 -172°; C8-O10-C11-C12 -109°; C6-C7-S17-N18 -162° | 3.36
4: C1-C2-N4-C5 10°; C6-C7-C8-O9 -95°; C7-C8-O10-C11 -179°; C8-O10-C11-C12 -62°; C6-C7-S17-N18 59° | 4.00
5: C1-C2-N4-C5 6°; C6-C7-C8-O9 107°; C7-C8-O10-C11 -172°; C8-O10-C11-C12 67°; C6-C7-S17-N18 46° | 4.46

CC(=O)C/N=C/[Si](C)(C)C:

1: C1-C2-C4-N5 32°; C2-C4-N5-C6 127°; N5-C6-Si7-C8 -119° | 0.00
2: C1-C2-C4-N5 -27°; C2-C4-N5-C6 -126°; N5-C6-Si7-C8 120° | 0.02
3: C1-C2-C4-N5 28°; C2-C4-N5-C6 130°; N5-C6-Si7-C8 136° | 0.05
4: C1-C2-C4-N5 -158°; C2-C4-N5-C6 -93°; N5-C6-Si7-C8 114° | 1.28

CC(=O)C/N=C\[Si](C)(C)C:

1: C1-C2-C4-N5 -38°; C2-C4-N5-C6 -114°; N5-C6-Si7-C8 177° | 0.00
2: C1-C2-C4-N5 -74°; C2-C4-N5-C6 -92°; N5-C6-Si7-C8 -26° | 0.95

NCOC[N+](=O)[O-]:

1: H8-N1-C2-O3 -64°; N1-C2-O3-C4 -178°; C2-O3-C4-N5 -80°; O3-C4-N5-O6 -178° | 0.00
2: H8-N1-C2-O3 -62°; N1-C2-O3-C4 -127°; C2-O3-C4-N5 77°; O3-C4-N5-O6 -11° | 0.01
3: H8-N1-C2-O3 145°; N1-C2-O3-C4 -59°; C2-O3-C4-N5 -81°; O3-C4-N5-O6 -173° | 0.69
4: H8-N1-C2-O3 -78°; N1-C2-O3-C4 -46°; C2-O3-C4-N5 90°; O3-C4-N5-O6 -173° | 1.52

C=C[C@H](OC/C=C\S)C(=O)O:

1: C1-C2-C3-O4 3°; C2-C3-O4-C5 87°; C3-O4-C5-C6 72°; O4-C5-C6-C7 -117°; C6-C7-S8-H20 168°; hydrogen bond O11-H···O4 1.89 Å | 0.00
2: C1-C2-C3-O4 -6°; C2-C3-O4-C5 128°; C3-O4-C5-C6 -68°; O4-C5-C6-C7 123°; C6-C7-S8-H20 -160°; hydrogen bond O11-H···O4 1.92 Å | 0.69
3: C1-C2-C3-O4 3°; C2-C3-O4-C5 89°; C3-O4-C5-C6 -172°; O4-C5-C6-C7 -134°; C6-C7-S8-H20 159°; hydrogen bond O11-H···O4 1.89 Å | 0.88
4: C1-C2-C3-O4 -2°; C2-C3-O4-C5 95°; C3-O4-C5-C6 76°; O4-C5-C6-C7 61°; C6-C7-S8-H20 4°; hydrogen bond O11-H···O4 1.97 Å | 1.23
5: C1-C2-C3-O4 0°; C2-C3-O4-C5 165°; C3-O4-C5-C6 174°; O4-C5-C6-C7 135°; C6-C7-S8-H20 -157° | 1.23